Bond lengths and angles, calculated (gas phase, atoms numbered as in the SMILES, hydrogens last)

**CS(=O)(=O)[C@H]1CC[C@@H]2C[C@H](NS(=O)(=O)c3cnnnc3)CC[C@H]21**

bond: length (Å)
C1-S2: 1.769
S2=O3: 1.438
S2=O4: 1.435
S2-C5: 1.784
C5-C6: 1.552
C6-C7: 1.536
C7-C8: 1.520
C8-C9: 1.516
C9-C10: 1.528
C10-N11: 1.466
N11-S12: 1.615
S12=O13: 1.425
S12=O14: 1.426
S12-C15: 1.768
C15:C16: 1.384
C16:N17: 1.332
N17:N18: 1.327
N18:N19: 1.319
N19:C20: 1.339
C10-C21: 1.527
C21-C22: 1.529
C22-C23: 1.523
C23-C5: 1.548
C23-C8: 1.527
C20:C15: 1.379

angle: value (degrees)
C1-S2-O3: 108.0
C1-S2-O4: 107.3
C1-S2-C5: 103.7
O3-S2-O4: 119.7
O3-S2-C5: 108.7
O4-S2-C5: 108.3
S2-C5-C6: 111.7
S2-C5-C23: 112.2
C6-C5-C23: 105.1
C5-C6-C7: 105.7
C6-C7-C8: 102.7
C7-C8-C9: 117.7
C7-C8-C23: 102.4
C9-C8-C23: 110.9

**CSc1c[nH]c([N+](=O)[O-])n1**

bond: length (Å)
C1-S2: 1.803
S2-C3: 1.746
C3:C4: 1.380
C4:N5: 1.368
N5:C6: 1.347
C6-N7: 1.440
N7=O8: 1.231
N7-O9: 1.213
C6:N10: 1.304
N10:C3: 1.372

angle: value (degrees)
C1-S2-C3: 99.3
S2-C3-C4: 126.2
S2-C3-N10: 123.2
C4-C3-N10: 110.5
C3-C4-N5: 105.5
C4-N5-C6: 106.0
N5-C6-N7: 119.6
N5-C6-N10: 114.1
N7-C6-N10: 126.3
C6-N7-O8: 115.4
C6-N7-O9: 118.4
O8-N7-O9: 126.2
C6-N10-C3: 103.9

**C[Si](C)(C)c1cccc(-c2ccc(Cl)cc2)c1**

bond: length (Å)
C1-Si2: 1.868
Si2-C3: 1.867
Si2-C4: 1.868
Si2-C5: 1.875
C5:C6: 1.399
C6:C7: 1.392
C7:C8: 1.388
C8:C9: 1.397
C9-C10: 1.478
C10:C11: 1.397
C11:C12: 1.389
C12:C13: 1.388
C13-Cl14: 1.731
C13:C15: 1.388
C15:C16: 1.389
C9:C17: 1.396
C17:C5: 1.400
C16:C10: 1.397

angle: value (degrees)
C1-Si2-C3: 110.2
C1-Si2-C4: 109.5
C1-Si2-C5: 108.9
C3-Si2-C4: 110.1
C3-Si2-C5: 109.5
C4-Si2-C5: 108.7
Si2-C5-C6: 122.4
Si2-C5-C17: 119.9
C6-C5-C17: 117.7
C5-C6-C7: 121.0
C6-C7-C8: 120.2
C7-C8-C9: 120.4
C8-C9-C10: 120.8
C8-C9-C17: 118.5